**Calculated conformers of CCO[C@@]12NCN[C@@]13[C@H](S)CC[C@@H]3[C@@H](C(N)=O)N2 (isolated molecules, atoms numbered as in the SMILES, hydrogens last, machine-learned potential, ±0.4 kJ/mol)**

conformer: shape, ΔE (kJ/mol)
1: C1-C2-O3-C4 -178°; C2-O3-C4-N5 68°; C8-C9-S10-H29 -93°; C13-C14-C15-N16 98°; C14-C15-N16-H36 1°, 0.0
2: C1-C2-O3-C4 171°; C2-O3-C4-N5 63°; C8-C9-S10-H29 61°; C13-C14-C15-N16 100°; C14-C15-N16-H36 -172°, 10.5
3: C1-C2-O3-C4 -178°; C2-O3-C4-N5 65°; C8-C9-S10-H29 71°; C13-C14-C15-N16 95°; C14-C15-N16-H36 -4°, 16.6
4: C1-C2-O3-C4 173°; C2-O3-C4-N5 57°; C8-C9-S10-H29 72°; C13-C14-C15-N16 153°; C14-C15-N16-H36 8°, 25.4